# Computed heats of reaction (isolated molecules, 298.15 K, machine-learned potential, ±2 kJ/mol)

reaction	type	heat of reaction (kJ/mol)
CSCC(C)(C)O + OO -> CS(=O)CC(C)(C)O + O	oxidation of the sulfur atom with hydrogen peroxide	-225.8
CSCC(C)(C)[N+](=O)[O-] + ClCl -> CC(C)(CSCCl)[N+](=O)[O-] + Cl	chlorination of a saturated carbon	-114.2
C#CC(C)CC + C -> C#CC + CCCC	exchange of groups with methane	15.3
C=CCC(C)CC + Cl -> CCC(C)CCCCl	addition of hydrogen chloride to the C=C bond	-59.2
CC#CC(C)CC + ClCl -> CCC(C)C#CCCl + Cl	chlorination of a saturated carbon	-103.5
CCC(C)Br + N -> CCC(C)N + Br	exchange of bromine for amino	24.4
CCC(C)C#N + ClCl -> CCC(C#N)CCl + Cl	chlorination of a saturated carbon	-111.5
CCC(C)C(=O)O + C -> CC(=O)O + CCCC	exchange of groups with methane	15.1